# Effects of one substituent, calculated (isolated molecules, 298.15 K, ±0.5 kcal/mol)

## Bond dissociation enthalpy

substituent: molecule; product; bond dissociation enthalpy (kcal/mol)
chloro: CC(=O)NCC#CCCl; CC(=O)N[CH]C#CCCl + [H]; 81.5
fluoro: CC(=O)NCC#CCF; CC(=O)N[CH]C#CCF + [H]; 81.6
methoxy: COCC#CCNC(C)=O; COCC#C[CH]NC(C)=O + [H]; 81.7
mercapto: CC(=O)NCC#CCS; CC(=O)N[CH]C#CCS + [H]; 81.7
acetyl: CC(=O)CC#CCNC(C)=O; CC(=O)CC#C[CH]NC(C)=O + [H]; 81.9
acetamido: CC(=O)NCC#CCNC(C)=O; CC(=O)N[CH]C#CCNC(C)=O + [H]; 82.0
cyano: CC(=O)NCC#CCC#N; CC(=O)N[CH]C#CCC#N + [H]; 82.1
nitro: CC(=O)NCC#CC[N+](=O)[O-]; CC(=O)N[CH]C#CC[N+](=O)[O-] + [H]; 82.1
ethyl: CCCC#CCNC(C)=O; CCCC#C[CH]NC(C)=O + [H]; 82.2
trifluoromethyl: CC(=O)NCC#CCC(F)(F)F; CC(=O)N[CH]C#CCC(F)(F)F + [H]; 82.2
methyl: CCC#CCNC(C)=O; CCC#C[CH]NC(C)=O + [H]; 82.2
vinyl: C=CCC#CCNC(C)=O; C=CCC#C[CH]NC(C)=O + [H]; 82.2
aminomethyl: CC(=O)NCC#CCCN; CC(=O)N[CH]C#CCCN + [H]; 82.2
H: CC#CCNC(C)=O; CC#C[CH]NC(C)=O + [H]; 82.3
cyclopropyl: CC(=O)NCC#CCC1CC1; CC(=O)N[CH]C#CCC1CC1 + [H]; 82.4
phenyl: CC(=O)NCC#CCc1ccccc1; CC(=O)N[CH]C#CCc1ccccc1 + [H]; 82.4
methoxycarbonyl: COC(=O)CC#CCNC(C)=O; COC(=O)CC#C[CH]NC(C)=O + [H]; 82.5
carboxy: CC(=O)NCC#CCC(=O)O; CC(=O)N[CH]C#CCC(=O)O + [H]; 82.5
hydroxymethyl: CC(=O)NCC#CCCO; CC(=O)N[CH]C#CCCO + [H]; 83.7
carbamoyl: CC(=O)NCC#CCC(N)=O; CC(=O)N[CH]C#CCC(N)=O + [H]; 84.0

substituent: molecule; product; bond dissociation enthalpy (kcal/mol)
vinyl: C=CCCC(C)Br; C=C[CH]CC(C)Br + [H]; 86.0
ethynyl: C#CCCC(C)Br; C#C[CH]CC(C)Br + [H]; 90.1
formyl: CC(Br)CCC=O; CC(Br)C[CH]C=O + [H]; 91.9
amino: CC(Br)CCN; CC(Br)C[CH]N + [H]; 92.0
acetamido: CC(=O)NCCC(C)Br; CC(=O)N[CH]CC(C)Br + [H]; 93.8
cyano: CC(Br)CCC#N; CC(Br)C[CH]C#N + [H]; 94.3
mercapto: CC(Br)CCS; CC(Br)C[CH]S + [H]; 94.8
methoxycarbonyl: COC(=O)CCC(C)Br; COC(=O)[CH]CC(C)Br + [H]; 95.0
hydroxy: CC(Br)CCO; CC(Br)C[CH]O + [H]; 95.2
cyclopropyl: CC(Br)CCC1CC1; CC(Br)C[CH]C1CC1 + [H]; 96.6
acetoxy: CC(=O)OCCC(C)Br; CC(=O)O[CH]CC(C)Br + [H]; 98.4
methyl: CCCC(C)Br; C[CH]CC(C)Br + [H]; 99.0
aminomethyl: CC(Br)CCCN; CC(Br)C[CH]CN + [H]; 99.2
ethyl: CCCCC(C)Br; CC[CH]CC(C)Br + [H]; 99.3
bromo: CC(Br)CCBr; CC(Br)C[CH]Br + [H]; 99.3
hydroxymethyl: CC(Br)CCCO; CC(Br)C[CH]CO + [H]; 99.4
tert-butyl: CC(Br)CCC(C)(C)C; CC(Br)C[CH]C(C)(C)C + [H]; 99.6
methylsulfonyl: CC(Br)CCS(C)(=O)=O; CC(Br)C[CH]S(C)(=O)=O + [H]; 100.1
fluoro: CC(Br)CCF; CC(Br)C[CH]F + [H]; 100.1
trifluoromethyl: CC(Br)CCC(F)(F)F; CC(Br)C[CH]C(F)(F)F + [H]; 102.5

## Hydration of the carbonyl group with O

substituent: molecule; product; reaction enthalpy (kcal/mol)
nitro: NC(=O)CC(=O)C[N+](=O)[O-]; NC(=O)CC(O)(O)C[N+](=O)[O-]; -12.8
acetamido: CC(=O)NCC(=O)CC(N)=O; CC(=O)NCC(O)(O)CC(N)=O; -12.0
methylsulfonyl: CS(=O)(=O)CC(=O)CC(N)=O; CS(=O)(=O)CC(O)(O)CC(N)=O; -11.7
cyano: N#CCC(=O)CC(N)=O; N#CCC(O)(O)CC(N)=O; -11.5
chloro: NC(=O)CC(=O)CCl; NC(=O)CC(O)(O)CCl; -11.4
fluoro: NC(=O)CC(=O)CF; NC(=O)CC(O)(O)CF; -10.8
bromo: NC(=O)CC(=O)CBr; NC(=O)CC(O)(O)CBr; -10.4
carboxy: NC(=O)CC(=O)CC(=O)O; NC(=O)CC(O)(O)CC(=O)O; -10.4
mercapto: NC(=O)CC(=O)CS; NC(=O)CC(O)(O)CS; -10.3
amino: NCC(=O)CC(N)=O; NCC(O)(O)CC(N)=O; -10.2
dimethylamino: CN(C)CC(=O)CC(N)=O; CN(C)CC(O)(O)CC(N)=O; -9.7
acetoxy: CC(=O)OCC(=O)CC(N)=O; CC(=O)OCC(O)(O)CC(N)=O; -9.6
aminomethyl: NCCC(=O)CC(N)=O; NCCC(O)(O)CC(N)=O; -9.2
4-methylphenyl: Cc1ccc(CC(=O)CC(N)=O)cc1; Cc1ccc(CC(O)(O)CC(N)=O)cc1; -8.9
cyclopropyl: NC(=O)CC(=O)CC1CC1; NC(=O)CC(O)(O)CC1CC1; -8.5
H: CC(=O)CC(N)=O; CC(O)(O)CC(N)=O; -7.9
benzyl: NC(=O)CC(=O)CCc1ccccc1; NC(=O)CC(O)(O)CCc1ccccc1; -7.6
methyl: CCC(=O)CC(N)=O; CCC(O)(O)CC(N)=O; -7.3
isopropyl: CC(C)CC(=O)CC(N)=O; CC(C)CC(O)(O)CC(N)=O; -5.8
tert-butyl: CC(C)(C)CC(=O)CC(N)=O; CC(C)(C)CC(O)(O)CC(N)=O; -4.3